**Bond strengths, computed (isolated molecules, 298.15 K, machine-learned potential, ±2 kJ/mol)**

CC(=O)SCC(F)F:

bond: radicals formed, bond dissociation enthalpy (kJ/mol)
- C-C: [CH3] + O=[C]SCC(F)F, 355.5
- C-S: C[C]=O + FC(F)C[S], 317.9
- C-S: CC(=O)[S] + [CH2]C(F)F, 328.8
- C-C: [CH2]SC(C)=O + F[CH]F, 371.4
- C-F: CC(=O)SC[CH]F + [F], 499.3
- C-H: [CH2]C(=O)SCC(F)F + [H], 406.4
- C-H: CC(=O)S[CH]C(F)F + [H], 406.0
- C-H: CC(=O)SC[C](F)F + [H], 424.7

CC(=O)SCC1CCC1:

- C-C: [CH3] + O=[C]SCC1CCC1, 348.2
- C-S: C[C]=O + [S]CC1CCC1, 317.5
- C-S: CC(=O)[S] + [CH2]C1CCC1, 324.2
- C-C: [CH2]SC(C)=O + [CH]1CCC1, 357.8
- C-H: [CH2]C(=O)SCC1CCC1 + [H], 405.7
- C-H: CC(=O)S[CH]C1CCC1 + [H], 394.4
- C-H: CC(=O)SC[C]1CCC1 + [H], 406.2
- C-H: CC(=O)SCC1[CH]CC1 + [H], 420.5
- C-H: CC(=O)SCC1C[CH]C1 + [H], 418.4